Reaction enthalpies from bond strengths, calculated (gas phase, 298.15 K, bond dissociation enthalpies in kcal/mol, machine-learned potential, ±0.5 kcal/mol)

Oc1nc(C2CC2)co1 + chloromethane (CCl) → methane (C) + Oc1nc(C2(Cl)CC2)co1
Broken: H-C in Oc1nc(C2CC2)co1 98.7, C-Cl in chloromethane (CCl) 83.6
Formed: H-C in methane (C) 104.7, C-Cl in Oc1nc(C2(Cl)CC2)co1 83.6
ΔH = 182.3 - 188.3 = -6.0 kcal/mol